Distorted molecules, calculated positions (Å), displacements from the relaxed shape (Å), forces (eV/Å, ±0.009) and work on the way back, half of force times distance (eV). Atoms in the order of the SMILES, hydrogens last

## CC(=O)NCCOS(=O)(=O)O

atom x y z dx dy dz Fx Fy Fz work
C1 -2.07 -0.92 -1.38 -0.06 0.02 0.03 2.04 -0.25 -2.02 0.09
C2 -1.31 -0.44 -0.23 -0.01 -0.03 -0.03 0.76 1.21 2.77 0.06
O3 -0.98 -1.16 0.75 0.00 -0.01 0.01 -0.49 0.44 -1.54 0.01
N4 -1.03 0.89 -0.19 -0.02 -0.01 0.01 0.06 -1.59 0.49 -0.01
C5 -0.27 1.56 0.86 0.00 -0.03 0.02 -0.42 0.81 -1.32 0.03
C6 1.00 0.94 1.33 0.00 0.01 -0.02 0.38 -1.03 0.84 0.01
O7 2.01 0.72 0.34 0.02 0.03 0.00 0.31 -0.65 -0.56 0.01
S8 2.12 -0.68 -0.45 0.03 0.01 -0.01 -1.35 0.51 2.46 0.03
O9 3.46 -0.90 -0.69 0.00 -0.01 -0.02 1.61 -0.23 -0.08 0.00
O10 1.20 -0.64 -1.50 0.03 0.02 0.02 -1.25 0.02 -1.65 0.04
O11 1.61 -1.72 0.61 0.00 0.01 0.00 0.65 0.19 -0.22 0.00
H12 -1.27 -1.43 -2.02 0.00 0.01 0.01 -1.21 0.41 0.69 -0.01
H13 -2.50 -0.13 -1.99 -0.01 0.02 0.00 -0.05 -0.05 0.22 0.00
H14 -2.78 -1.61 -1.06 -0.02 0.05 0.03 -0.96 -0.97 0.24 0.01
H15 -1.22 1.37 -1.04 -0.03 -0.03 0.01 0.02 0.61 -0.44 0.01
H16 -0.89 1.74 1.71 0.02 0.00 0.00 -0.24 -0.13 0.44 0.00
H17 -0.04 2.54 0.44 -0.02 -0.03 0.00 0.03 0.10 0.02 0.00
H18 1.47 1.61 2.04 -0.01 -0.01 0.00 -0.02 0.21 0.04 0.00
H19 0.79 0.01 1.86 0.01 0.00 -0.02 0.14 0.20 -0.16 0.00
H20 0.62 -1.71 0.69 0.00 0.00 0.03 0.00 0.19 -0.21 0.00

Sum of the work: 0.29 eV. Energy above the relaxed shape: 0.30 eV

## CCC[C@@H](Cl)S(C)(=O)=O

atom x y z dx dy dz Fx Fy Fz work
C1 -0.98 -3.05 0.21 0.02 0.05 0.11 -3.67 -1.18 -6.79 0.44
C2 -0.61 -1.79 -0.71 0.02 0.04 -0.06 -2.50 -3.21 1.63 0.14
C3 -0.45 -0.66 0.18 -0.16 0.04 -0.13 3.09 -4.31 4.68 0.64
C4 0.07 0.41 -0.49 -0.06 -0.16 -0.08 3.59 7.67 -1.72 0.65
Cl5 -1.18 1.50 -1.39 0.01 0.21 -0.04 0.41 -1.20 0.40 0.13
S6 0.69 1.62 0.88 -0.04 -0.13 0.06 -12.80 9.24 -7.52 0.57
C7 1.21 3.26 -0.14 0.07 0.06 -0.03 -3.18 -3.42 -0.23 0.21
O8 1.83 1.27 1.37 -0.12 0.08 0.05 12.98 -5.89 6.51 0.85
O9 -0.40 2.16 1.69 -0.06 0.09 -0.02 1.09 -1.89 -0.68 0.11
H10 -1.96 -2.98 0.73 -0.09 -0.05 -0.01 1.11 -0.04 -0.44 0.05
H11 -1.09 -4.10 -0.76 0.16 -0.19 -0.17 -0.03 2.92 3.01 0.54
H12 -0.21 -3.42 0.74 -0.03 0.01 0.01 2.76 -0.85 2.29 0.03
H13 0.18 -2.05 -1.37 -0.05 -0.03 -0.07 0.83 0.23 -0.15 0.02
H14 -1.44 -1.45 -1.29 0.01 0.08 0.01 -0.77 -0.72 -0.87 0.04
H15 -1.25 -0.53 0.93 -0.10 -0.06 -0.02 0.37 0.37 -0.81 0.02
H16 0.65 -1.14 1.08 0.12 -0.14 0.13 -2.67 1.70 -2.17 0.42
H17 1.03 0.52 -1.25 0.07 0.12 -0.16 -2.56 -1.37 2.03 0.33
H18 0.21 3.47 -0.54 -0.02 -0.16 -0.02 0.84 1.03 0.40 0.09
H19 1.64 3.80 0.65 0.03 -0.07 0.05 0.30 1.24 1.07 0.01
H20 1.88 3.03 -0.92 0.04 0.10 -0.02 0.80 -0.32 -0.63 -0.01

Sum of the work: 5.29 eV. Energy above the relaxed shape: 6.09 eV

## C#CC(=O)/C=C\CO

atom x y z dx dy dz Fx Fy Fz work
C1 -3.42 1.02 0.41 0.01 0.00 -0.02 -2.57 0.71 0.73 0.02
C2 -2.33 0.73 0.05 -0.03 0.01 -0.06 3.01 -0.90 -0.13 0.05
C3 -0.96 0.36 -0.24 -0.01 0.01 0.02 -0.27 -0.36 -0.90 0.01
O4 -0.49 0.77 -1.29 -0.05 -0.03 -0.01 0.55 0.16 -0.06 0.02
C5 -0.27 -0.58 0.66 0.00 -0.01 0.00 1.82 0.53 -0.25 0.00
C6 1.09 -0.77 0.68 0.03 0.00 0.00 -1.81 0.03 0.34 0.03
C7 2.07 -0.09 -0.20 0.01 0.03 0.04 0.61 -0.38 -1.30 0.03
O8 2.00 -0.55 -1.58 0.03 0.04 -0.01 -0.06 -0.03 0.64 0.00
H9 -4.39 1.30 0.68 0.03 0.00 -0.02 -0.49 0.12 0.12 0.01
H10 -0.87 -1.06 1.38 0.03 0.01 0.00 -0.61 -0.51 0.62 0.01
H11 1.45 -1.47 1.43 0.01 -0.01 0.01 0.01 0.14 -0.26 0.00
H12 3.09 -0.37 0.11 0.02 -0.01 0.01 -0.43 0.45 -0.07 0.01
H13 1.91 0.99 -0.23 -0.03 0.03 -0.03 0.17 0.01 0.41 0.01
H14 1.15 -0.21 -1.91 -0.01 0.00 0.01 0.07 0.03 0.09 0.00

Sum of the work: 0.19 eV. Energy above the relaxed shape: 0.19 eV

## C#CCc1ccncn1

atom x y z dx dy dz Fx Fy Fz work
C1 -0.06 1.64 2.81 0.01 0.03 -0.06 -2.23 0.60 8.36 0.25
C2 0.24 1.52 1.71 -0.01 -0.03 0.00 1.76 -0.04 -7.51 0.01
C3 0.58 1.47 0.28 -0.06 0.01 -0.02 2.96 -0.41 0.10 0.09
C4 0.13 0.15 -0.42 -0.08 -0.04 -0.03 1.47 4.33 4.47 0.21
C5 -0.51 -0.78 0.28 -0.03 0.05 0.04 -1.17 -4.17 -3.24 0.15
C6 -0.83 -1.94 -0.57 -0.03 0.00 -0.03 1.44 2.69 0.73 0.03
N7 -0.47 -2.05 -1.83 0.00 -0.01 -0.01 1.59 1.76 -0.65 0.01
C8 0.31 -0.97 -2.31 0.11 0.03 0.01 -2.36 -1.43 -0.49 0.15
N9 0.56 0.13 -1.61 0.00 0.02 0.07 0.96 -1.61 -4.89 0.19
H10 -0.34 1.71 3.88 0.01 0.03 -0.01 0.43 -0.06 -1.49 -0.01
H11 1.82 1.61 0.16 0.10 0.06 -0.05 -3.29 -0.72 0.27 0.19
H12 0.20 2.30 -0.32 -0.01 0.00 -0.07 -0.29 0.10 0.33 0.01
H13 -0.76 -0.79 1.29 0.00 -0.02 0.01 -0.40 0.37 1.54 0.00
H14 -1.32 -2.74 -0.15 0.03 0.04 -0.04 -1.19 -1.68 0.75 0.07
H15 0.49 -1.04 -3.43 0.01 0.03 -0.07 0.32 0.28 1.70 0.05

Sum of the work: 1.41 eV. Energy above the relaxed shape: 1.46 eV

## C#CC1=C[C@@H](c2ccncc2)C1

atom x y z dx dy dz Fx Fy Fz work
C1 -0.25 4.67 -0.05 0.03 -0.01 0.00 -1.08 3.35 0.28 0.03
C2 0.03 3.52 -0.14 -0.01 0.00 0.02 0.75 -2.01 -0.30 0.01
C3 0.40 2.17 -0.33 0.01 0.01 0.00 -0.74 -0.23 -0.70 0.00
C4 1.17 1.31 0.35 -0.01 0.01 0.01 0.88 -0.15 0.45 0.00
C5 0.93 0.14 -0.57 0.03 0.01 0.01 -0.80 -0.39 -0.63 0.02
C6 0.24 -1.08 0.00 0.01 -0.02 -0.02 -0.27 1.89 0.38 0.02
C7 -0.78 -0.93 0.94 0.02 -0.01 -0.01 -0.65 0.77 0.39 0.01
C8 -1.42 -2.04 1.42 -0.01 0.02 -0.04 -0.44 -1.00 0.60 0.02
N9 -1.09 -3.31 1.09 -0.01 0.00 -0.02 -0.41 0.26 0.60 0.00
C10 -0.09 -3.44 0.24 0.00 -0.01 0.02 0.11 2.05 -0.73 0.02
C11 0.56 -2.34 -0.37 -0.02 0.02 -0.02 1.43 -2.13 -0.65 0.03
C12 -0.01 1.12 -1.40 0.03 -0.01 -0.04 -1.15 -0.22 2.58 0.07
H13 -0.57 5.73 0.04 -0.01 0.03 -0.01 0.48 -1.40 -0.09 0.02
H14 1.83 1.40 1.22 0.03 0.00 0.00 -0.43 -0.02 -0.32 0.01
H15 1.75 -0.19 -1.19 -0.01 -0.01 -0.01 0.54 0.05 0.03 0.00
H16 -1.13 0.05 1.30 -0.01 -0.01 0.02 0.41 -0.36 -0.32 0.00
H17 -2.22 -1.97 2.17 -0.01 0.00 -0.02 0.43 0.18 -0.52 0.00
H18 0.20 -4.41 -0.04 0.03 0.04 0.01 0.34 -1.50 -0.26 0.03
H19 1.40 -2.54 -1.07 0.03 -0.01 -0.01 -0.89 0.20 0.61 0.02
H20 -1.09 0.80 -1.34 0.00 -0.06 0.00 1.03 0.41 -0.11 0.01
H21 0.26 1.33 -2.39 -0.01 -0.02 -0.01 0.47 0.24 -1.30 0.00

Sum of the work: 0.33 eV. Energy above the relaxed shape: 0.32 eV

## COC(=O)/C=C(\Oc1ccccc1)C1CC1

atom x y z dx dy dz Fx Fy Fz work
C1 0.54 -4.85 -0.85 0.05 -0.03 0.06 -2.59 0.86 -4.32 0.21
O2 1.12 -3.58 -1.07 0.03 -0.04 -0.03 -0.39 1.47 1.09 0.05
C3 0.47 -2.59 -0.31 -0.02 -0.02 0.00 4.57 1.30 -2.32 0.06
O4 -0.40 -2.83 0.40 0.06 -0.05 0.00 -3.74 -1.08 2.60 0.09
C5 1.17 -1.24 -0.46 -0.01 0.05 0.08 1.74 -4.66 -3.94 0.28
C6 0.83 -0.13 0.13 -0.06 0.01 0.04 0.44 0.67 0.97 -0.01
O7 -0.07 -0.20 1.17 -0.08 -0.07 0.04 0.70 1.31 -1.24 0.10
C8 -0.96 0.85 1.11 0.04 0.04 0.00 -0.01 -1.19 3.51 0.02
C9 -1.53 1.30 -0.02 0.02 0.02 0.05 0.53 -1.17 -3.22 0.09
C10 -2.63 2.05 -0.04 -0.03 -0.14 -0.03 -2.26 4.18 1.92 0.29
C11 -3.07 2.58 1.21 0.03 -0.04 -0.01 -1.19 0.49 0.47 0.03
C12 -2.52 2.14 2.44 0.02 0.01 0.05 -0.11 0.21 -1.81 0.05
C13 -1.45 1.26 2.33 0.03 0.04 -0.02 -0.24 0.07 1.97 0.02
C14 1.54 1.13 -0.17 0.00 -0.03 0.04 0.39 0.92 -0.89 0.03
C15 1.75 1.60 -1.63 -0.03 0.01 0.01 0.32 -0.77 0.95 0.00
C16 2.93 1.15 -0.84 -0.01 -0.06 -0.06 1.49 2.71 2.15 0.15
H17 1.06 -5.49 -1.56 -0.01 -0.01 -0.01 0.11 -0.31 0.45 0.00
H18 0.49 -5.16 0.12 -0.03 0.00 0.00 0.42 -0.68 2.51 0.01
H19 -0.57 -4.79 -1.22 -0.02 0.00 0.02 1.83 -0.27 0.70 0.01
H20 2.00 -1.39 -1.31 0.03 -0.09 -0.04 -1.79 1.03 2.11 0.12
H21 -1.15 0.93 -0.94 0.03 0.00 0.08 0.34 -0.26 -0.68 0.02
H22 -3.08 2.61 -0.89 -0.04 0.05 0.04 0.60 -1.22 0.16 0.04
H23 -3.90 3.37 1.26 0.01 0.05 0.00 1.06 -1.24 -0.31 0.03
H24 -2.91 2.47 3.40 0.01 0.02 0.05 0.17 -0.04 -0.28 0.01
H25 -1.07 0.87 3.29 -0.03 0.04 0.04 0.16 -0.04 -0.87 0.02
H26 1.30 1.93 0.51 0.02 -0.01 0.02 0.26 -0.06 0.08 0.00
H27 1.48 0.86 -2.35 0.01 -0.03 0.05 -0.62 -0.14 -0.63 0.02
H28 1.63 2.65 -1.86 0.00 0.02 0.01 -0.01 -0.18 -0.04 0.00
H29 3.60 2.08 -0.43 0.02 0.09 -0.02 -1.50 -2.63 -0.99 0.12
H30 3.51 0.22 -0.99 0.08 -0.04 -0.03 -0.70 0.72 -0.12 0.04

Sum of the work: 1.89 eV. Energy above the relaxed shape: 1.94 eV